# Deprotonation enthalpies, computed (isolated molecules, 298.15 K, ±0.5 kcal/mol)

## CP(C)C(C=O)C=CN

ion formed	atom	deprotonation enthalpy (kcal/mol)
CP(C)[C-](C=O)C=CN	C	341.6
CP(C)C(C=O)C=C[NH-]	N	362.0

## CP(C)C(C=O)C=COc1ccccc1

ion formed	atom	deprotonation enthalpy (kcal/mol)
CP(C)[C-](C=O)C=COc1ccccc1	C	340.8

## CP(C)C(C=O)C=C[N+](=O)[O-]

ion formed	atom	deprotonation enthalpy (kcal/mol)
CP(C)[C-](C=O)C=C[N+](=O)[O-]	C	320.2

## CP(C)C=CCC=O

ion formed	atom	deprotonation enthalpy (kcal/mol)
CP(C)C=C[CH-]C=O	C	340.1

## CS(=O)(=O)C(C=O)C=CCc1ccccc1

ion formed	atom	deprotonation enthalpy (kcal/mol)
CS(=O)(=O)[C-](C=O)C=CCc1ccccc1	C	325.7
[CH2-]S(=O)(=O)C(C=O)C=CCc1ccccc1	C	353.3

## CS(=O)(=O)C(C=O)C=Cc1ccc(F)cc1

ion formed	atom	deprotonation enthalpy (kcal/mol)
CS(=O)(=O)[C-](C=O)C=Cc1ccc(F)cc1	C	320.3
[CH2-]S(=O)(=O)C(C=O)C=Cc1ccc(F)cc1	C	352.8

## CS(=O)C(C=O)C=CC#N

ion formed	atom	deprotonation enthalpy (kcal/mol)
CS(=O)[C-](C=O)C=CC#N	C	315.8

## CS(=O)C(C=O)C=CC(N)=O

ion formed	atom	deprotonation enthalpy (kcal/mol)
CS(=O)[C-](C=O)C=CC(N)=O	C	325.3
CS(=O)C(C=O)C=CC([NH-])=O	N	346.9

## CS(=O)C(C=O)C=CCC(=O)O

ion formed	atom	deprotonation enthalpy (kcal/mol)
CS(=O)[C-](C=O)C=CCC(=O)O	C	322.8
CS(=O)C(C=O)C=CCC(=O)[O-]	O	331.9
CS(=O)C(C=O)C=C[CH-]C(=O)O	C	341.5

## CS(=O)C=CCC=O

ion formed	atom	deprotonation enthalpy (kcal/mol)
CS(=O)C=C[CH-]C=O	C	334.5
[CH2-]S(=O)C=CCC=O	C	367.5

## CSC(C=O)C=CC#N

ion formed	atom	deprotonation enthalpy (kcal/mol)
CS[C-](C=O)C=CC#N	C	323.6

## CSC(C=O)C=CC(C)C

ion formed	atom	deprotonation enthalpy (kcal/mol)
CS[C-](C=O)C=CC(C)C	C	341.5